Calculated conformers of N[C@H]1[C@H]2NCC[C@](S)(S(=O)(=O)Nc3nnns3)[C@H]2CC[C@H]1/C=N/O (gas phase, atoms numbered as in the SMILES, hydrogens last, ±0.1 kcal/mol)

conformer: shape | energy above the lowest (kcal/mol)
- 1: H25-N1-C2-C3 -105°; C6-C7-S8-H34 -179°; C6-C7-S9-O10 169°; C7-S9-N12-C13 -88°; S9-N12-C13-N14 156° | 0.00
- 2: H25-N1-C2-C3 -157°; C6-C7-S8-H34 -43°; C6-C7-S9-O10 -180°; C7-S9-N12-C13 96°; S9-N12-C13-N14 -171°; hydrogen bond N4-H···N1 2.29 Å | 1.70
- 3: H25-N1-C2-C3 -98°; C6-C7-S8-H34 -56°; C6-C7-S9-O10 51°; C7-S9-N12-C13 -99°; S9-N12-C13-N14 37° | 4.68
- 4: H25-N1-C2-C3 -148°; C6-C7-S8-H34 179°; C6-C7-S9-O10 167°; C7-S9-N12-C13 -96°; S9-N12-C13-N14 24° | 5.32
- 5: H25-N1-C2-C3 57°; C6-C7-S8-H34 74°; C6-C7-S9-O10 72°; C7-S9-N12-C13 -84°; S9-N12-C13-N14 156° | 8.32